Bond strengths of O=[N+]([O-])c1coc(S)n1 (calculated, isolated molecules, 298.15 K, machine-learned potential, ±0.5 kcal/mol)

bond: radicals formed, bond dissociation enthalpy (kcal/mol)
C-N: O=[N+][O-] + Sc1n[c]co1, 73.8
S-H: O=[N+]([O-])c1coc([S])n1 + hydrogen atom ([H]), 82.3
C-S: O=[N+]([O-])c1co[c]n1 + sulfanyl radical ([SH]), 95.3
C-H: O=[N+]([O-])c1[c]oc(S)n1 + hydrogen atom ([H]), 124.3